Effects of one substituent (computed, gas phase, 298.15 K, ±0.5 kcal/mol)

Bond dissociation enthalpy

substituent	molecule	product	bond dissociation enthalpy (kcal/mol)
4-aminophenyl	Nc1ccc(CCC=O)cc1	Nc1ccc(CC[C]=O)cc1 + [H]	88.9
trimethylsilyl	C[Si](C)(C)CCC=O	C[Si](C)(C)CC[C]=O + [H]	89.0
4-methylphenyl	Cc1ccc(CCC=O)cc1	Cc1ccc(CC[C]=O)cc1 + [H]	89.0
4-methoxyphenyl	COc1ccc(CCC=O)cc1	COc1ccc(CC[C]=O)cc1 + [H]	89.0
methylthio	CSCCC=O	CSCC[C]=O + [H]	89.0
phenyl	O=CCCc1ccccc1	O=[C]CCc1ccccc1 + [H]	89.1
tert-butyl	CC(C)(C)CCC=O	CC(C)(C)CC[C]=O + [H]	89.1
methyl	CCCC=O	CCC[C]=O + [H]	89.1
isopropyl	CC(C)CCC=O	CC(C)CC[C]=O + [H]	89.1
cyclopropyl	O=CCCC1CC1	O=[C]CCC1CC1 + [H]	89.2
vinyl	C=CCCC=O	C=CCC[C]=O + [H]	89.2
allyl	C=CCCCC=O	C=CCCC[C]=O + [H]	89.2
silyl	O=CCC[SiH3]	O=[C]CC[SiH3] + [H]	89.3
dimethylphosphino	CP(C)CCC=O	CP(C)CC[C]=O + [H]	89.3
2-thienyl	O=CCCc1cccs1	O=[C]CCc1cccs1 + [H]	89.3
H	CCC=O	CC[C]=O + [H]	89.3
4-pyridyl	O=CCCc1ccncc1	O=[C]CCc1ccncc1 + [H]	89.3
propynyl	CC#CCCC=O	CC#CCC[C]=O + [H]	89.4
2-furyl	O=CCCc1ccco1	O=[C]CCc1ccco1 + [H]	89.4
4-(trifluoromethyl)phenyl	O=CCCc1ccc(C(F)(F)F)cc1	O=[C]CCc1ccc(C(F)(F)F)cc1 + [H]	89.5
carboxymethyl	O=CCCCC(=O)O	O=[C]CCCC(=O)O + [H]	89.5
bromo	O=CCCBr	O=[C]CCBr + [H]	89.6
propargyl	C#CCCCC=O	C#CCCC[C]=O + [H]	89.6
ethynyl	C#CCCC=O	C#CCC[C]=O + [H]	89.6
4-cyanophenyl	N#Cc1ccc(CCC=O)cc1	N#Cc1ccc(CC[C]=O)cc1 + [H]	89.6
amino	NCCC=O	NCC[C]=O + [H]	89.6
dimethylamino	CN(C)CCC=O	CN(C)CC[C]=O + [H]	89.7
oxiranyl	O=CCCC1CO1	O=[C]CCC1CO1 + [H]	89.7
fluoromethyl	O=CCCCF	O=[C]CCCF + [H]	89.7
phenoxy	O=CCCOc1ccccc1	O=[C]CCOc1ccccc1 + [H]	89.8
acetamido	CC(=O)NCCC=O	CC(=O)NCC[C]=O + [H]	89.9
hydroxy	O=CCCO	O=[C]CCO + [H]	90.0
difluoromethyl	O=CCCC(F)F	O=[C]CCC(F)F + [H]	90.1
methylsulfinyl	CS(=O)CCC=O	CS(=O)CC[C]=O + [H]	90.2
methoxycarbonyl	COC(=O)CCC=O	COC(=O)CC[C]=O + [H]	90.2
formyl	O=CCCC=O	O=[C]CCC=O + [H]	90.2
trifluoromethyl	O=CCCC(F)(F)F	O=[C]CCC(F)(F)F + [H]	90.3
acetyl	CC(=O)CCC=O	CC(=O)CC[C]=O + [H]	90.3
methylsulfonyl	CS(=O)(=O)CCC=O	CS(=O)(=O)CC[C]=O + [H]	90.4
nitro	O=CCC[N+](=O)[O-]	O=[C]CC[N+](=O)[O-] + [H]	90.8

Deprotonation enthalpy

substituent	molecule	product	deprotonation enthalpy (kcal/mol)
nitro	C=CC(O)[N+](=O)[O-]	C=C[C-](O)[N+](=O)[O-]	336.8
formyl	C=CC(O)C=O	C=C[C-](O)C=O	342.7
acetyl	C=CC(O)C(C)=O	C=C[C-](O)C(C)=O	347.2
carboxy	C=CC(O)C(=O)O	C=C[C-](O)C(=O)O	351.1
cyano	C=CC(O)C#N	C=C[C-](O)C#N	354.2
methoxycarbonyl	C=CC(O)C(=O)OC	C=C[C-](O)C(=O)OC	354.4
methylsulfonyl	C=CC(O)S(C)(=O)=O	C=C[C-](O)S(C)(=O)=O	357.2
carbamoyl	C=CC(O)C(N)=O	C=C[C-](O)C(N)=O	359.7

Proton affinity

substituent	molecule	product	proton affinity (kcal/mol)
H	COCOCC(F)F	COC[OH+]CC(F)F	187.4
mercapto	FC(F)COCOCS	FC(F)C[OH+]COCS	191.9
vinyl	C=CCOCOCC(F)F	C=CCOC[OH+]CC(F)F	194.2
phenoxy	FC(F)COCOCOc1ccccc1	FC(F)C[OH+]COCOc1ccccc1	195.1
fluoromethyl	FCCOCOCC(F)F	FCCOC[OH+]CC(F)F	195.6
methoxymethyl	COCCOCOCC(F)F	COCCOC[OH+]CC(F)F	209.7